Conformers (calculated, isolated molecules, atoms numbered as in the SMILES, hydrogens last, machine-learned potential, ±0.1 kcal/mol)

**CC(=O)OC[SiH2]CO**

conformer: shape | relative energy (kcal/mol)
1: C1-C2-O4-C5 -178°; C2-O4-C5-Si6 -87°; O4-C5-Si6-C7 68°; C5-Si6-C7-O8 53°; Si6-C7-O8-H18 -74°; hydrogen bond O8-H···O3 1.96 Å | 0.00
2: C1-C2-O4-C5 -179°; C2-O4-C5-Si6 -79°; O4-C5-Si6-C7 86°; C5-Si6-C7-O8 -71°; Si6-C7-O8-H18 66°; hydrogen bond O8-H···O3 1.91 Å | 1.31
3: C1-C2-O4-C5 178°; C2-O4-C5-Si6 -50°; O4-C5-Si6-C7 -29°; C5-Si6-C7-O8 67°; Si6-C7-O8-H18 25°; hydrogen bond O8-H···O3 2.12 Å | 1.98
4: C1-C2-O4-C5 180°; C2-O4-C5-Si6 179°; O4-C5-Si6-C7 60°; C5-Si6-C7-O8 57°; Si6-C7-O8-H18 -178° | 3.30
5: C1-C2-O4-C5 -179°; C2-O4-C5-Si6 -82°; O4-C5-Si6-C7 69°; C5-Si6-C7-O8 175°; Si6-C7-O8-H18 180° | 3.39

18
CC(=O)OC[SiH2]CO conformer 1, 0.00 kcal/mol
C -2.1403 -1.9046 0.2394
C -0.8256 -1.2129 0.4357
O -0.4897 -0.6436 1.4496
O -0.0614 -1.3058 -0.6538
C 1.2575 -0.7082 -0.5712
Si 1.2695 1.1268 -1.0281
C 0.3461 2.1453 0.2548
O 0.8472 1.8749 1.5627
H -2.6659 -1.4558 -0.6008
H -1.9707 -2.9523 0.0013
H -2.7327 -1.8155 1.1423
H 1.6643 -0.8668 0.4274
H 1.8582 -1.2746 -1.2802
H 2.6914 1.5228 -1.0760
H 0.6651 1.2768 -2.3707
H 0.5091 3.2070 0.0637
H -0.7356 1.9843 0.2004
H 0.5136 1.0023 1.8033

18
CC(=O)OC[SiH2]CO conformer 2, 1.31 kcal/mol
C -1.3992 -0.2508 2.5727
C -0.8110 -0.5570 1.2301
O 0.2099 -1.1820 1.0428
O -1.5488 -0.0513 0.2442
C -1.0742 -0.3016 -1.1012
Si 0.3454 0.8208 -1.6755
C 2.0805 0.2503 -1.2216
O 2.3997 0.3600 0.1610
H -0.8009 -0.7206 3.3445
H -1.4159 0.8274 2.7184
H -2.4254 -0.6078 2.6176
H -0.8138 -1.3559 -1.1994
H -1.9457 -0.1050 -1.7228
H 0.2349 0.8332 -3.1531
H 0.0873 2.1723 -1.1407
H 2.2598 -0.7650 -1.5943
H 2.7830 0.8958 -1.7529
H 1.8346 -0.2629 0.6301

18
CC(=O)OC[SiH2]CO conformer 3, 1.98 kcal/mol
C -0.7692 1.7512 -1.8623
C -0.1716 1.2954 -0.5705
O 1.0158 1.1605 -0.3594
O -1.0967 0.9966 0.3372
C -0.5831 0.4963 1.5959
Si 0.6704 -0.9254 1.4685
C 0.4321 -2.0228 -0.0489
O 0.6761 -1.4688 -1.3401
H -0.0427 2.3405 -2.4109
H -1.6816 2.3140 -1.6921
H -1.0123 0.8598 -2.4401
H -1.4736 0.1740 2.1298
H -0.1416 1.3300 2.1447
H 2.0596 -0.4622 1.6149
H 0.3644 -1.8089 2.6204
H 1.0607 -2.9079 0.1058
H -0.5998 -2.3828 -0.0450
H 1.2931 -0.7392 -1.2480

18
CC(=O)OC[SiH2]CO conformer 4, 3.30 kcal/mol
C -0.2900 3.0816 -0.1837
C 0.5461 1.9573 -0.7177
O 1.2844 2.0175 -1.6644
O 0.3672 0.8388 0.0148
C 1.1255 -0.3074 -0.4277
Si 0.7367 -1.7086 0.7597
C -1.1048 -2.0712 0.7052
O -1.4313 -2.3808 -0.6527
H -0.1142 3.9738 -0.7734
H -1.3415 2.8058 -0.2256
H -0.0360 3.2631 0.8582
H 2.1866 -0.0566 -0.4478
H 0.8350 -0.5615 -1.4475
H 1.5098 -2.8964 0.3486
H 1.1058 -1.3218 2.1367
H -1.6554 -1.1926 1.0551
H -1.3496 -2.9021 1.3741
H -2.3744 -2.5390 -0.7121

**CC(=O)OC[SiH2]Cc1ccccc1**

1: C1-C2-O4-C5 179°; C2-O4-C5-Si6 -57°; O4-C5-Si6-C7 107°; C5-Si6-C7-C8 43°; Si6-C7-C8-C9 -96° | 0.00
2: C1-C2-O4-C5 177°; C2-O4-C5-Si6 -97°; O4-C5-Si6-C7 59°; C5-Si6-C7-C8 -67°; Si6-C7-C8-C9 -56° | 0.66
3: C1-C2-O4-C5 178°; C2-O4-C5-Si6 -180°; O4-C5-Si6-C7 56°; C5-Si6-C7-C8 54°; Si6-C7-C8-C9 -93° | 0.92
4: C1-C2-O4-C5 -178°; C2-O4-C5-Si6 -179°; O4-C5-Si6-C7 -57°; C5-Si6-C7-C8 -56°; Si6-C7-C8-C9 -90° | 0.95
5: C1-C2-O4-C5 -175°; C2-O4-C5-Si6 77°; O4-C5-Si6-C7 56°; C5-Si6-C7-C8 -65°; Si6-C7-C8-C9 103° | 1.38

**CC(=O)OC[SiH2]N**

1: C1-C2-O4-C5 180°; C2-O4-C5-Si6 -42°; O4-C5-Si6-N7 100°; C5-Si6-N7-H15 134° | 0.00
2: C1-C2-O4-C5 -178°; C2-O4-C5-Si6 83°; O4-C5-Si6-N7 -43°; C5-Si6-N7-H15 -46° | 1.68
3: C1-C2-O4-C5 -180°; C2-O4-C5-Si6 -180°; O4-C5-Si6-N7 -61°; C5-Si6-N7-H15 -75° | 2.93
4: C1-C2-O4-C5 -179°; C2-O4-C5-Si6 -176°; O4-C5-Si6-N7 -58°; C5-Si6-N7-H15 -161° | 3.07

16
CC(=O)OC[SiH2]N conformer 1, 0.00 kcal/mol
C -1.1558 -2.5187 -0.0152
C -0.3807 -1.2411 0.0701
O -0.3123 -0.5396 1.0564
O 0.2089 -0.9290 -1.0793
C 0.9742 0.3055 -1.0635
Si 0.1623 1.7608 -0.1606
N 0.7412 2.0326 1.4160
H -2.1397 -2.2950 -0.4254
H -1.2772 -2.9331 0.9795
H -0.6640 -3.2262 -0.6755
H 1.9495 0.0944 -0.6208
H 1.1214 0.5334 -2.1170
H -1.2978 1.6166 -0.3495
H 0.5946 2.9670 -0.9063
H 0.9652 2.9618 1.7219
H 0.5103 1.4107 2.1693

16
CC(=O)OC[SiH2]N conformer 2, 1.68 kcal/mol
C -2.2349 1.1035 0.8218
C -0.9709 0.3023 0.8988
O -0.9022 -0.8642 1.2031
O 0.0938 1.0516 0.5823
C 1.3593 0.3540 0.5839
Si 1.6866 -0.5778 -1.0242
N 0.2588 -1.3760 -1.5048
H -3.0669 0.4970 1.1605
H -2.1462 2.0001 1.4305
H -2.3965 1.4148 -0.2082
H 2.1099 1.1298 0.7282
H 1.3970 -0.3221 1.4375
H 2.8696 -1.4233 -0.7308
H 2.0601 0.3488 -2.1107
H -0.2738 -1.9014 -0.8310
H 0.1562 -1.7370 -2.4369

16
CC(=O)OC[SiH2]N conformer 3, 2.93 kcal/mol
C 1.7836 2.0095 0.9751
C 0.5585 1.7527 0.1494
O -0.0070 2.5618 -0.5373
O 0.1569 0.4714 0.2705
C -1.0173 0.1224 -0.4937
Si -1.3820 -1.6938 -0.1659
N -0.1558 -2.7912 -0.6264
H 2.0615 3.0535 0.8910
H 1.5881 1.7528 2.0137
H 2.5974 1.3772 0.6263
H -1.8488 0.7641 -0.1936
H -0.8325 0.3258 -1.5502
H -2.5979 -2.0143 -0.9382
H -1.6062 -1.8431 1.2831
H -0.0042 -3.0165 -1.5944
H 0.7057 -2.8323 -0.1094

16
CC(=O)OC[SiH2]N conformer 4, 3.07 kcal/mol
C -1.3401 1.5422 1.9531
C -1.4189 0.2900 1.1317
O -2.3543 -0.4631 1.0853
O -0.2809 0.1035 0.4306
C -0.2634 -1.0765 -0.4059
Si 1.4484 -1.1511 -1.1685
N 1.7071 0.3051 -2.0304
H -0.4889 1.4853 2.6280
H -1.1879 2.3986 1.2995
H -2.2578 1.6619 2.5166
H -0.4883 -1.9546 0.2013
H -1.0477 -0.9930 -1.1589
H 1.5176 -2.2658 -2.1321
H 2.4044 -1.4175 -0.0696
H 2.4207 0.3525 -2.7374
H 1.6301 1.1826 -1.5432

**CC(=O)OC[SiH2]c1ccccc1**

1: C1-C2-O4-C5 176°; C2-O4-C5-Si6 -56°; O4-C5-Si6-C7 -24°; C5-Si6-C7-C8 -81° | 0.00
2: C1-C2-O4-C5 178°; C2-O4-C5-Si6 -67°; O4-C5-Si6-C7 130°; C5-Si6-C7-C8 -58° | 0.57
3: C1-C2-O4-C5 -180°; C2-O4-C5-Si6 179°; O4-C5-Si6-C7 -62°; C5-Si6-C7-C8 -105° | 1.35
4: C1-C2-O4-C5 179°; C2-O4-C5-Si6 -174°; O4-C5-Si6-C7 60°; C5-Si6-C7-C8 95° | 1.38
5: C1-C2-O4-C5 179°; C2-O4-C5-Si6 -177°; O4-C5-Si6-C7 61°; C5-Si6-C7-C8 -100° | 1.48

**CC(=O)OC[SiH2]c1ccncc1**

1: C1-C2-O4-C5 177°; C2-O4-C5-Si6 -53°; O4-C5-Si6-C7 -26°; C5-Si6-C7-C8 101° | 0.00
2: C1-C2-O4-C5 177°; C2-O4-C5-Si6 -54°; O4-C5-Si6-C7 -24°; C5-Si6-C7-C8 -74° | 0.00
3: C1-C2-O4-C5 180°; C2-O4-C5-Si6 -65°; O4-C5-Si6-C7 127°; C5-Si6-C7-C8 119° | 0.58
4: C1-C2-O4-C5 180°; C2-O4-C5-Si6 180°; O4-C5-Si6-C7 61°; C5-Si6-C7-C8 105° | 1.62
5: C1-C2-O4-C5 -180°; C2-O4-C5-Si6 -177°; O4-C5-Si6-C7 61°; C5-Si6-C7-C8 64° | 1.83

**CC(=O)O[SiH2]CC(F)F**

1: C1-C2-O4-Si5 -176°; C2-O4-Si5-C6 -62°; O4-Si5-C6-C7 106°; Si5-C6-C7-F8 179° | 0.00
2: C1-C2-O4-Si5 174°; C2-O4-Si5-C6 -58°; O4-Si5-C6-C7 -50°; Si5-C6-C7-F8 -56° | 0.31
3: C1-C2-O4-Si5 -176°; C2-O4-Si5-C6 -60°; O4-Si5-C6-C7 -35°; Si5-C6-C7-F8 -173° | 0.40
4: C1-C2-O4-Si5 -178°; C2-O4-Si5-C6 -67°; O4-Si5-C6-C7 159°; Si5-C6-C7-F8 171° | 0.67
5: C1-C2-O4-Si5 179°; C2-O4-Si5-C6 179°; O4-Si5-C6-C7 52°; Si5-C6-C7-F8 57° | 0.82

17
CC(=O)O[SiH2]CC(F)F conformer 1, 0.00 kcal/mol
C 0.0184 -0.9525 2.9266
C -0.1816 -0.3472 1.5744
O -1.1313 -0.5428 0.8520
O 0.8177 0.4718 1.2097
Si 0.6399 1.2796 -0.2636
C 0.5475 0.0757 -1.6931
C -0.8212 -0.1037 -2.2855
F -0.7713 -0.9839 -3.3256
F -1.2507 1.0834 -2.8069
H 0.9917 -1.4358 2.9700
H -0.7721 -1.6640 3.1335
H 0.0127 -0.1595 3.6721
H -0.5315 2.1613 -0.1908
H 1.8835 2.0566 -0.3395
H 0.9107 -0.8972 -1.3572
H 1.2090 0.4132 -2.4935
H -1.5714 -0.4551 -1.5828

17
CC(=O)O[SiH2]CC(F)F conformer 2, 0.31 kcal/mol
C 2.6047 0.2158 1.1577
C 1.1711 -0.2046 1.1249
O 0.7685 -1.3391 1.2059
O 0.3283 0.8363 0.9788
Si -1.3012 0.5018 0.7599
C -1.6068 -0.5846 -0.7349
C -0.9606 -0.1342 -2.0137
F -1.3349 1.1424 -2.3120
F 0.3973 -0.1234 -1.8829
H 3.2372 -0.6453 1.3376
H 2.7488 0.9659 1.9319
H 2.8551 0.6744 0.2028
H -1.8949 1.8325 0.5881
H -1.8642 -0.1619 1.9444
H -1.2660 -1.5951 -0.5107
H -2.6863 -0.6287 -0.8999
H -1.1959 -0.7524 -2.8781

17
CC(=O)O[SiH2]CC(F)F conformer 3, 0.40 kcal/mol
C -1.7666 -1.9226 1.2340
C -1.3076 -0.6912 0.5209
O -1.6865 -0.3286 -0.5668
O -0.3957 0.0083 1.2196
Si 0.1339 1.4799 0.5908
C 0.9329 1.2857 -1.0871
C 1.7062 0.0116 -1.2516
F 2.3870 0.0073 -2.4294
F 2.6418 -0.1032 -0.2628
H -0.9049 -2.5242 1.5145
H -2.4374 -2.4875 0.5975
H -2.2753 -1.6327 2.1515
H 1.1013 1.9309 1.5969
H -1.0008 2.4101 0.5048
H 0.1629 1.3219 -1.8566
H 1.6207 2.1192 -1.2476
H 1.0884 -0.8848 -1.2286

17
CC(=O)O[SiH2]CC(F)F conformer 4, 0.67 kcal/mol
C -0.9408 3.1384 -0.0272
C -0.2516 1.8268 -0.2283
O 0.0979 1.3735 -1.2907
O -0.0471 1.1638 0.9265
Si 0.7609 -0.3119 0.8612
C -0.2811 -1.5754 -0.0440
C 0.5435 -2.7099 -0.5733
F -0.2445 -3.7128 -1.0430
F 1.2943 -3.2473 0.4376
H -1.0946 3.6238 -0.9838
H -0.3358 3.7666 0.6232
H -1.8931 2.9722 0.4720
H 2.0716 -0.1407 0.2184
H 0.9147 -0.6613 2.2772
H -0.7852 -1.0935 -0.8813
H -1.0366 -1.9868 0.6270
H 1.2275 -2.4257 -1.3715